## Proton affinities (calculated, isolated molecules, 298.15 K, ±0.5 kcal/mol)

### CP(C)C=CO[Si](C)(C)C

ion formed,atom,proton affinity (kcal/mol)
C[PH+](C)C=CO[Si](C)(C)C,P,237.9
CP(C)C=C[OH+][Si](C)(C)C,O,204.8

### CS(=O)C=CO[Si](C)(C)C

ion formed,atom,proton affinity (kcal/mol)
CS(=[OH+])C=CO[Si](C)(C)C,O,223.7

### CSC=CO[Si](C)(C)C

ion formed,atom,proton affinity (kcal/mol)
C[SH+]C=CO[Si](C)(C)C,S,210.7
CSC=C[OH+][Si](C)(C)C,O,202.7